## Enthalpies of homolysis (computed, gas phase, 298.15 K, some bonds left out, machine-learned potential, ±0.5 kcal/mol)

### [N-]=[N+]=NC=CC=O

bond: radicals formed | enthalpy of homolysis (kcal/mol)
C-N: [N]=[N+]=[N-] + [CH]=CC=O | 87.8
C-C: [CH]=CN=[N+]=[N-] + [CH]=O | 99.4
C-H: [N-]=[N+]=N[C]=CC=O + [H] | 108.8
C-H: [N-]=[N+]=NC=[C]C=O + [H] | 115.8
C-H: [N-]=[N+]=NC=C[C]=O + [H] | 89.9

### CCNC(=O)NCCN

C-C: [CH3] + [CH2]NC(=O)NCCN | 83.2
C-N: [CH2]C + [NH]C(=O)NCCN | 89.7
C-N: CC[NH] + NCCN[C]=O | 93.1
C-N: CCN[C]=O + [NH]CCN | 93.9
C-N: CCNC([NH])=O + [CH2]CN | 91.8
C-C: [CH2]NC(=O)NCC + [CH2]N | 77.3
C-N: [CH2]CNC(=O)NCC + [NH2] | 87.5
C-H: [CH2]CNC(=O)NCCN + [H] | 101.7
C-H: C[CH]NC(=O)NCCN + [H] | 93.0
N-H: CC[N]C(=O)NCCN + [H] | 101.1
N-H: CCNC(=O)[N]CCN + [H] | 102.4
C-H: CCNC(=O)N[CH]CN + [H] | 92.4
C-H: CCNC(=O)NC[CH]N + [H] | 91.9
N-H: CCNC(=O)NCC[NH] + [H] | 99.6

### C=CSC(C=C)C(C)=O

C-S: [CH]=C + C=CC([S])C(C)=O | 86.5
C-S: C=C[S] + C=C[CH]C(C)=O | 48.1
C-C: C=CS[CH]C(C)=O + [CH]=C | 84.8
C-C: C=C[CH]SC=C + C[C]=O | 64.3
C-C: C=CSC([C]=O)C=C + [CH3] | 85.9
C-H: [CH]=CSC(C=C)C(C)=O + [H] | 111.2
C-H: C=[C]SC(C=C)C(C)=O + [H] | 104.3
C-H: C=CS[C](C=C)C(C)=O + [H] | 81.6
C-H: C=[C]C(SC=C)C(C)=O + [H] | 108.1
C-H: [CH]=CC(SC=C)C(C)=O + [H] | 111.8
C-H: [CH2]C(=O)C(C=C)SC=C + [H] | 96.3

### O=CCCC[N+](=O)[O-]

C-C: [CH]=O + [CH2]CC[N+](=O)[O-] | 84.6
C-C: [CH2]C=O + [CH2]C[N+](=O)[O-] | 84.8
C-C: [CH2]CC=O + [CH2][N+](=O)[O-] | 91.2
C-H: O=[C]CCC[N+](=O)[O-] + [H] | 90.4
C-H: O=C[CH]CC[N+](=O)[O-] + [H] | 92.5
C-H: O=CC[CH]C[N+](=O)[O-] + [H] | 100.4
C-H: O=CCC[CH][N+](=O)[O-] + [H] | 96.4
C-N: [CH2]CCC=O + O=[N+][O-] | 62.7

### C#CCC(C)CF

C-C: [C]#C + [CH2]C(C)CF | 125.9
C-C: C#C[CH2] + C[CH]CF | 78.5
C-C: C#CC[CH]CF + [CH3] | 91.3
C-C: C#CC[CH]C + [CH2]F | 92.0
C-F: C#CCC([CH2])C + [F] | 113.6
C-H: [C]#CCC(C)CF + [H] | 133.1
C-H: C#C[CH]C(C)CF + [H] | 89.9
C-H: C#CC[C](C)CF + [H] | 99.0
C-H: C#CCC([CH2])CF + [H] | 102.1
C-H: C#CCC(C)[CH]F + [H] | 100.1

### C=CC=CC(N)=O

C-C: [CH]=C + [CH]=CC(N)=O | 116.6
C-C: [CH]=CC=C + N[C]=O | 100.6
C-N: C=CC=C[C]=O + [NH2] | 97.8
C-H: [CH]=CC=CC(N)=O + [H] | 112.1
C-H: C=[C]C=CC(N)=O + [H] | 98.8
C-H: C=C[C]=CC(N)=O + [H] | 101.9
C-H: C=CC=[C]C(N)=O + [H] | 110.9
N-H: C=CC=CC([NH])=O + [H] | 111.2

### O=Cc1coc(S)n1

C-C: [CH]=O + Sc1n[c]co1 | 104.3
C-S: O=Cc1co[c]n1 + [SH] | 94.3
C-H: O=[C]c1coc(S)n1 + [H] | 91.9
C-H: O=Cc1[c]oc(S)n1 + [H] | 122.8
S-H: O=Cc1coc([S])n1 + [H] | 81.2

### OB(O)N1CCSC1O

B-O: [OH] + O[B]N1CCSC1O | 147.6
B-N: O[B]O + OC1[N]CCS1 | 122.6
C-O: OB(O)N1[CH]SCC1 + [OH] | 92.7
O-H: [O]B(O)N1CCSC1O + [H] | 119.4
C-H: OB(O)N1[CH]CSC1O + [H] | 92.9
C-H: OB(O)N1C[CH]SC1O + [H] | 93.8
C-H: OB(O)N1CCS[C]1O + [H] | 91.9